Distorted molecules: computed positions (bohr) and forces (hartree/bohr, ±0.00018); atoms in the order of the SMILES, hydrogens last

**CO[C@@](O)(CN)C[S@@](C)=O**

Energy above the relaxed shape: 0.0171 hartree

atom x y z Fx Fy Fz
C1 1.108 -3.478 -1.995 0.0160 -0.0070 -0.0165
O2 1.033 -1.050 -0.868 0.0218 -0.0100 -0.0133
C3 -1.253 -0.450 0.248 0.0156 0.0292 0.0516
O4 -3.251 -0.604 -1.273 -0.0366 -0.0608 0.0193
C5 -1.717 -2.124 2.595 -0.0118 0.0316 -0.0105
N6 0.390 -1.992 4.276 0.0071 -0.0163 0.0335
C7 -0.907 2.312 1.182 -0.0083 0.0008 -0.0106
S8 -0.564 4.630 -1.395 -0.0022 -0.0004 0.0184
C9 2.702 4.168 -2.192 -0.0146 0.0476 0.0208
O10 -2.097 3.732 -3.578 -0.0014 -0.0036 -0.0055
H11 1.114 -5.003 -0.561 -0.0005 0.0066 -0.0073
H12 -0.508 -3.692 -3.286 0.0058 -0.0033 0.0052
H13 2.919 -3.596 -3.140 -0.0230 0.0024 0.0163
H14 -3.169 0.627 -2.484 0.0034 0.0472 -0.0447
H15 -2.183 -3.919 1.904 -0.0068 -0.0328 -0.0098
H16 -3.405 -1.393 3.528 0.0013 -0.0001 0.0002
H17 0.079 -3.168 5.830 0.0045 0.0162 -0.0194
H18 1.973 -2.639 3.433 0.0020 -0.0005 -0.0024
H19 -2.605 2.838 2.262 0.0057 0.0009 -0.0064
H20 0.726 2.516 2.376 0.0064 -0.0003 0.0051
H21 2.954 5.546 -3.678 0.0065 0.0008 -0.0047
H22 2.988 2.346 -2.749 0.0093 -0.0475 -0.0161
H23 3.819 4.678 -0.532 -0.0002 -0.0006 -0.0031

**FCO[SiH2][SiH3]**

Energy above the relaxed shape: 0.0163 hartree

atom x y z Fx Fy Fz
F1 -3.094 0.143 2.346 -0.0062 0.0128 0.0036
C2 -2.490 -2.277 1.814 0.0265 -0.0389 0.0185
O3 -1.243 -2.460 -0.451 0.0061 0.0116 -0.0061
Si4 1.507 -0.926 -0.756 0.0247 -0.0490 -0.0342
Si5 1.196 3.266 -1.363 0.0055 0.0320 -0.0228
H6 -4.153 -3.487 1.775 -0.0041 0.0073 -0.0024
H7 -1.148 -3.029 3.301 -0.0174 0.0132 -0.0059
H8 2.684 -2.241 -3.273 -0.0148 0.0182 0.0301
H9 3.347 -1.665 1.322 -0.0121 0.0053 -0.0049
H10 3.670 4.305 -2.577 -0.0182 -0.0100 0.0116
H11 0.715 4.541 1.040 0.0005 0.0035 0.0041
H12 -0.922 3.962 -3.171 0.0094 -0.0061 0.0085

**CS(=O)(=O)C(=O)/C=C\[C@@H](N)O**

Energy above the relaxed shape: 0.0517 hartree

atom x y z Fx Fy Fz
C1 2.533 4.342 4.220 -0.0035 -0.0038 0.0027
S2 0.414 4.504 1.662 -0.1443 -0.2178 0.2643
O3 1.331 5.901 -0.040 0.1461 0.2277 -0.2749
O4 -2.088 4.952 2.597 0.0019 -0.0034 0.0019
C5 0.474 1.276 0.420 -0.0043 0.0041 0.0062
O6 1.821 -0.272 1.431 0.0026 -0.0050 -0.0003
C7 -1.173 0.921 -1.771 0.0011 -0.0024 -0.0009
C8 -1.829 -1.368 -2.640 -0.0006 0.0007 -0.0010
C9 -1.035 -3.873 -1.533 0.0007 0.0000 0.0005
N10 -2.648 -5.802 -2.522 -0.0002 0.0003 -0.0004
O11 1.540 -4.387 -2.125 -0.0004 -0.0003 -0.0003
H12 2.566 6.247 4.994 -0.0002 -0.0002 0.0002
H13 4.388 3.801 3.534 0.0001 -0.0002 0.0002
H14 1.824 3.005 5.602 0.0016 0.0004 0.0013
H15 -1.885 2.620 -2.654 -0.0005 -0.0002 -0.0003
H16 -3.066 -1.463 -4.270 -0.0002 -0.0001 0.0001
H17 -1.264 -3.824 0.517 -0.0001 0.0000 -0.0001
H18 -2.212 -7.482 -1.724 0.0001 -0.0001 0.0002
H19 -2.359 -5.982 -4.406 0.0000 -0.0001 0.0001
H20 2.541 -3.307 -1.055 0.0000 0.0004 0.0004

**COC(=O)C[C@@](N)(O)NC(C)=O**

Energy above the relaxed shape: 0.2255 hartree

atom x y z Fx Fy Fz
C1 -4.972 2.154 5.641 0.0184 0.0616 -0.0163
O2 -2.667 2.041 4.017 0.0056 -0.0409 0.0543
C3 -2.860 1.871 1.420 0.2778 -0.0521 0.2290
O4 -4.599 2.413 0.572 -0.3060 0.0762 -0.1963
C5 -0.230 1.459 0.650 0.0874 -0.0064 -0.0221
C6 -0.358 -0.352 -1.822 -0.0187 0.0095 0.1285
N7 -1.760 -2.685 -0.398 0.0237 -0.0163 -0.0875
O8 -1.875 0.878 -3.495 -0.0262 -0.0044 -0.0172
N9 2.198 -0.533 -2.728 -0.0906 0.0748 -0.1202
C10 3.925 -1.933 -1.873 0.0210 -0.0633 0.1478
C11 6.153 -2.270 -3.303 0.0897 0.1137 0.0098
O12 3.674 -2.867 0.398 0.0100 0.0130 -0.0671
H13 -4.399 2.052 7.860 -0.0116 0.0038 -0.0638
H14 -6.452 0.801 5.083 0.0119 0.0024 0.0038
H15 -5.518 4.192 4.862 -0.0105 -0.0395 0.0394
H16 0.570 3.295 -0.173 -0.0135 -0.0200 0.0142
H17 1.469 0.805 2.422 -0.0662 0.0146 -0.0601
H18 -2.065 -4.023 -1.918 -0.0063 0.0277 0.0252
H19 -0.391 -3.732 0.478 0.0068 0.0154 0.0086
H20 -3.555 1.392 -2.689 0.0408 -0.0143 -0.0102
H21 2.335 0.510 -4.524 0.0021 -0.0355 0.0480
H22 6.026 -1.261 -5.049 -0.0015 0.0072 -0.0146
H23 6.529 -4.030 -3.754 0.0207 -0.0900 -0.0120
H24 8.171 -1.226 -2.334 -0.0650 -0.0369 -0.0210